## Geometry, calculated (isolated molecules, Å, at the energy minimum)

22
C7H6N6O3
N -0.05 1.29 2.06
H -2.34 1.96 -1.69
N 0.31 2.32 2.77
H -1.19 3.26 -1.25
O -2.08 -0.20 -0.30
C 0.27 -1.93 -0.74
N 1.62 2.38 2.67
C -0.95 0.19 -0.36
O -0.57 1.40 -0.75
N 1.19 -0.39 0.79
N 2.18 1.43 1.94
C -0.59 -2.53 -1.62
H -2.18 2.46 0.01
O 1.34 -2.78 -0.57
C 1.05 -3.83 -1.36
H 2.16 3.09 3.14
C 1.10 0.76 1.55
N -0.07 -3.75 -2.00
C -1.66 2.33 -0.93
H 1.77 -4.63 -1.37
C 0.25 -0.68 -0.03
H -1.54 -2.17 -1.96

Structure: COC(=O)/C(=N\c1nn[nH]n1)c1cnco1

22
C7H5N7O2S
O 1.90 -0.25 1.66
N -2.73 -0.39 -2.94
C 0.10 0.87 -0.23
N -0.33 1.64 0.78
H 1.34 -1.77 3.71
H 1.01 -3.47 3.24
C 0.20 -0.59 0.04
N 0.35 2.55 -1.75
N -2.14 -0.47 -1.73
S -0.75 -1.77 -3.36
O 0.65 -2.12 1.78
H 2.47 -2.62 2.64
C -0.09 3.37 -0.80
N -0.27 -1.52 -0.69
N 0.44 1.26 -1.45
C 1.01 -0.96 1.26
C 1.43 -2.52 2.92
C -1.04 -1.18 -1.80
H -0.80 3.59 1.23
N -2.14 -0.99 -3.90
C -0.44 2.92 0.47
H -0.16 4.42 -1.08

Structure: COC(=O)/C(=N/c1nnns1)c1nccnn1